Acidities, computed (isolated molecules, 298.15 K, from a machine-learned potential, ±2 kJ/mol)

CP(C)CCCCCO:

ion formed,atom,deprotonation enthalpy (kJ/mol)
CP(C)CCCCC[O-],O,1555.3

CCC1COC(=O)C1:

ion formed,atom,deprotonation enthalpy (kJ/mol)
CCC1[CH-]C(=O)OC1,C,1537.9